## Deprotonation enthalpies, calculated (gas phase, 298.15 K, from a machine-learned potential, ±0.5 kcal/mol)

### Sc1ccc(S)cc1

ion formed: atom; deprotonation enthalpy (kcal/mol)
- [S-]c1ccc(S)cc1: S; 334.6

### CC1CCC(=O)C(F)C1

- CC1C[CH-]C(=O)C(F)C1: C; 361.8
- CC1CCC(=O)[C-](F)C1: C; 364.9

### COCC(=O)N(C)CS

- COCC(=O)N(C)C[S-]: S; 341.0
- CO[CH-]C(=O)N(C)CS: C; 367.1

### C#CCC(C=O)CF

- C#CC[C-](C=O)CF: C; 346.6
- [C-]#CCC(C=O)CF: C; 369.3

### O=C1OCCC1Cl

- O=C1OCC[C-]1Cl: C; 359.5

### CC1CC(=O)N(CO)C1

- CC1CC(=O)N(C[O-])C1: O; 364.0
- CC1[CH-]C(=O)N(CO)C1: C; 366.1

### NCN1CC(N)CC1=O

- NCN1CC(N)[CH-]C1=O: C; 366.6
- [NH-]C1CC(=O)N(CN)C1: N; 379.2
- [NH-]CN1CC(N)CC1=O: N; 381.6

### C#CCC=CF

- [C-]#CCC=CF: C; 374.7

### CCc1ccc(N)[nH]1

- CCc1ccc(N)[n-]1: N; 356.5
- CCc1ccc([NH-])[nH]1: N; 370.4